## Computed conformers (gas phase, atoms numbered as in the SMILES, hydrogens last, from a machine-learned potential, ±0.4 kJ/mol)

### C[C@@]1(N(N)C(N)=O)CN(/C=N\O)CS[C@@H]1S

| conformer | shape | ΔE (kJ/mol) |
| --- | --- | --- |
| 1 | C1-C2-N3-N4 88°; C2-N3-N4-H20 -49°; C2-N3-C5-N6 162°; N3-C5-N6-H22 10°; C8-N9-C10-N11 -26° | 0.00 |
| 2 | C1-C2-N3-N4 -75°; C2-N3-N4-H20 -73°; C2-N3-C5-N6 -160°; N3-C5-N6-H22 -9°; C8-N9-C10-N11 -25° | 5.43 |
| 3 | C1-C2-N3-N4 -73°; C2-N3-N4-H20 124°; C2-N3-C5-N6 -172°; N3-C5-N6-H22 -167°; C8-N9-C10-N11 170° | 7.06 |
| 4 | C1-C2-N3-N4 90°; C2-N3-N4-H20 122°; C2-N3-C5-N6 168°; N3-C5-N6-H22 30°; C8-N9-C10-N11 171° | 14.42 |
| 5 | C1-C2-N3-N4 -78°; C2-N3-N4-H20 -110°; C2-N3-C5-N6 20°; N3-C5-N6-H22 -34°; C8-N9-C10-N11 -21°; hydrogen bond N4-H···O7 2.04 Å; hydrogen bond N6-H···O12 2.14 Å | 15.82 |

### C[C@@]1(N(N)C(N)=O)CN(/C=N\O)CS[C@H]1S

| conformer | shape | ΔE (kJ/mol) |
| --- | --- | --- |
| 1 | C1-C2-N3-N4 -25°; C2-N3-N4-H20 68°; C2-N3-C5-N6 175°; N3-C5-N6-H22 -16°; C8-N9-C10-N11 176° | 0.00 |
| 2 | C1-C2-N3-N4 125°; C2-N3-N4-H20 50°; C2-N3-C5-N6 180°; N3-C5-N6-H22 18°; C8-N9-C10-N11 -171° | 2.26 |
| 3 | C1-C2-N3-N4 -90°; C2-N3-N4-H20 -112°; C2-N3-C5-N6 -176°; N3-C5-N6-H22 -167°; C8-N9-C10-N11 55° | 12.94 |
| 4 | C1-C2-N3-N4 86°; C2-N3-N4-H20 73°; C2-N3-C5-N6 160°; N3-C5-N6-H22 166°; C8-N9-C10-N11 -32° | 24.91 |

### CC(=O)OC(=N)Cc1ccc(C(F)(F)F)cc1

| conformer | shape | ΔE (kJ/mol) |
| --- | --- | --- |
| 1 | C1-C2-O4-C5 178°; C2-O4-C5-N6 6°; O4-C5-C7-C8 69°; C5-C7-C8-C9 -116°; C10-C11-C12-F13 86°; hydrogen bond N6-H···O3 2.01 Å | 0.00 |
| 2 | C1-C2-O4-C5 177°; C2-O4-C5-N6 6°; O4-C5-C7-C8 68°; C5-C7-C8-C9 67°; C10-C11-C12-F13 86°; hydrogen bond N6-H···O3 2.01 Å | 0.01 |
| 3 | C1-C2-O4-C5 177°; C2-O4-C5-N6 4°; O4-C5-C7-C8 69°; C5-C7-C8-C9 66°; C10-C11-C12-F13 29°; hydrogen bond N6-H···O3 2.01 Å | 0.01 |
| 4 | C1-C2-O4-C5 -168°; C2-O4-C5-N6 -135°; O4-C5-C7-C8 41°; C5-C7-C8-C9 -112°; C10-C11-C12-F13 -30° | 0.02 |
| 5 | C1-C2-O4-C5 178°; C2-O4-C5-N6 8°; O4-C5-C7-C8 67°; C5-C7-C8-C9 -105°; C10-C11-C12-F13 164°; hydrogen bond N6-H···O3 2.02 Å | 0.14 |

### CSCOC(=O)NCC(F)(F)F

| conformer | shape | ΔE (kJ/mol) |
| --- | --- | --- |
| 1 | C1-S2-C3-O4 -84°; S2-C3-O4-C5 95°; C3-O4-C5-O6 3°; O4-C5-N7-C8 -173°; C5-N7-C8-C9 102° | 0.00 |
| 2 | C1-S2-C3-O4 -77°; S2-C3-O4-C5 100°; C3-O4-C5-O6 3°; O4-C5-N7-C8 -172°; C5-N7-C8-C9 102° | 0.08 |
| 3 | C1-S2-C3-O4 -71°; S2-C3-O4-C5 176°; C3-O4-C5-O6 -1°; O4-C5-N7-C8 173°; C5-N7-C8-C9 -101° | 3.96 |
| 4 | C1-S2-C3-O4 -70°; S2-C3-O4-C5 -179°; C3-O4-C5-O6 0°; O4-C5-N7-C8 -171°; C5-N7-C8-C9 99° | 4.42 |
| 5 | C1-S2-C3-O4 -71°; S2-C3-O4-C5 175°; C3-O4-C5-O6 -1°; O4-C5-N7-C8 -172°; C5-N7-C8-C9 98° | 4.46 |

### C[Si](C)(CNC(=O)[C@@H]1CCCCSC1)[C@@H]1CC[C@@H]2CCC[C@H]21

| conformer | shape | ΔE (kJ/mol) |
| --- | --- | --- |
| 1 | C1-Si2-C4-N5 179°; Si2-C4-N5-C6 147°; C4-N5-C6-O7 2°; N5-C6-C8-C9 80°; C1-Si2-C15-C16 -159° | 0.00 |
| 2 | C1-Si2-C4-N5 -67°; Si2-C4-N5-C6 136°; C4-N5-C6-O7 4°; N5-C6-C8-C9 79°; C1-Si2-C15-C16 -62° | 0.91 |
| 3 | C1-Si2-C4-N5 -61°; Si2-C4-N5-C6 -94°; C4-N5-C6-O7 1°; N5-C6-C8-C9 70°; C1-Si2-C15-C16 43° | 2.11 |
| 4 | C1-Si2-C4-N5 62°; Si2-C4-N5-C6 98°; C4-N5-C6-O7 7°; N5-C6-C8-C9 81°; C1-Si2-C15-C16 -174° | 5.05 |
| 5 | C1-Si2-C4-N5 177°; Si2-C4-N5-C6 100°; C4-N5-C6-O7 4°; N5-C6-C8-C9 -119°; C1-Si2-C15-C16 59° | 9.44 |

### C[Si](C)(CNC(=O)[C@@H]1CCCCSC1)[C@@H]1CC[C@H]2CCC[C@@H]21

| conformer | shape | ΔE (kJ/mol) |
| --- | --- | --- |
| 1 | C1-Si2-C4-N5 -158°; Si2-C4-N5-C6 94°; C4-N5-C6-O7 1°; N5-C6-C8-C9 82°; C1-Si2-C15-C16 -61° | 0.00 |
| 2 | C1-Si2-C4-N5 55°; Si2-C4-N5-C6 103°; C4-N5-C6-O7 8°; N5-C6-C8-C9 84°; C1-Si2-C15-C16 -176° | 1.92 |
| 3 | C1-Si2-C4-N5 -15°; Si2-C4-N5-C6 -63°; C4-N5-C6-O7 -2°; N5-C6-C8-C9 66°; C1-Si2-C15-C16 -173° | 6.06 |
| 4 | C1-Si2-C4-N5 175°; Si2-C4-N5-C6 133°; C4-N5-C6-O7 1°; N5-C6-C8-C9 22°; C1-Si2-C15-C16 -172° | 11.51 |